Bonds broken and formed (calculated, isolated molecules, 298.15 K, bond dissociation enthalpies in kJ/mol, from a machine-learned potential, ±3 kJ/mol)

C=CCC(CN)Cc1ccc(C)cc1 + bromine, BrBr → Cc1ccc(CBr)cc1 + C=CCC(Br)CN
Broken: C-C in C=CCC(CN)Cc1ccc(C)cc1 322.2, Br-Br in bromine, BrBr 192.5
Formed: C-Br in Cc1ccc(CBr)cc1 244.9, C-Br in C=CCC(Br)CN 303.9
ΔH = 514.7 - 548.8 = -34.1 kJ/mol